Calculated conformers (isolated molecules, atoms numbered as in the SMILES, hydrogens last, machine-learned potential, ±0.004 eV)

c1cc([C@@H]2N[C@@H]2C2CCC2)ccn1

conformer	shape	relative energy (eV)
1	C2-C3-C4-N5 -22°; N5-C6-C7-C8 87°	0.000
2	C2-C3-C4-N5 -8°; N5-C6-C7-C8 86°	0.001
3	C2-C3-C4-N5 149°; N5-C6-C7-C8 81°	0.038
4	C2-C3-C4-N5 -22°; N5-C6-C7-C8 -174°	0.041
5	C2-C3-C4-N5 138°; N5-C6-C7-C8 81°	0.104

c1ccc(C[C@@H]2N[C@@H]2C2CCC2)cc1

conformer	shape	relative energy (eV)
1	C3-C4-C5-C6 71°; C4-C5-C6-N7 -83°; N7-C8-C9-C10 -158°	0.000
2	C3-C4-C5-C6 -134°; C4-C5-C6-N7 139°; N7-C8-C9-C10 -167°	0.008
3	C3-C4-C5-C6 74°; C4-C5-C6-N7 159°; N7-C8-C9-C10 -173°	0.008
4	C3-C4-C5-C6 -118°; C4-C5-C6-N7 150°; N7-C8-C9-C10 -168°	0.011

c1ccc(C[C@@H]2N[C@H]2C2CCC2)cc1

conformer	shape	relative energy (eV)
1	C3-C4-C5-C6 -83°; C4-C5-C6-N7 163°; N7-C8-C9-C10 -68°	0.000
2	C3-C4-C5-C6 88°; C4-C5-C6-N7 160°; N7-C8-C9-C10 -67°	0.001
3	C3-C4-C5-C6 71°; C4-C5-C6-N7 -82°; N7-C8-C9-C10 170°	0.001
4	C3-C4-C5-C6 94°; C4-C5-C6-N7 159°; N7-C8-C9-C10 148°	0.019
5	C3-C4-C5-C6 86°; C4-C5-C6-N7 160°; N7-C8-C9-C10 162°	0.023

c1ccc(C[C@@H]2N[C@@H]2c2ccccc2)cc1

conformer	shape	relative energy (eV)
1	C3-C4-C5-C6 77°; C4-C5-C6-N7 155°; N7-C8-C9-C10 -1°	0.000
2	C3-C4-C5-C6 83°; C4-C5-C6-N7 158°; N7-C8-C9-C10 -2°	0.000
3	C3-C4-C5-C6 -92°; C4-C5-C6-N7 160°; N7-C8-C9-C10 179°	0.002
4	C3-C4-C5-C6 -103°; C4-C5-C6-N7 -80°; N7-C8-C9-C10 -175°	0.030

c1ccc(C[C@@H]2N[C@H]2c2ccccc2)cc1

conformer	shape	relative energy (eV)
1	C3-C4-C5-C6 76°; C4-C5-C6-N7 -82°; N7-C8-C9-C10 36°	0.000
2	C3-C4-C5-C6 158°; C4-C5-C6-N7 159°; N7-C8-C9-C10 37°	0.025
3	C3-C4-C5-C6 -89°; C4-C5-C6-N7 157°; N7-C8-C9-C10 126°	0.050
4	C3-C4-C5-C6 103°; C4-C5-C6-N7 162°; N7-C8-C9-C10 -64°	0.052
5	C3-C4-C5-C6 75°; C4-C5-C6-N7 151°; N7-C8-C9-C10 -57°	0.057

c1ccc(C[C@@H]2N[C@@H]2c2ccco2)cc1

conformer	shape	relative energy (eV)
1	C3-C4-C5-C6 -93°; C4-C5-C6-N7 156°; N7-C8-C9-C10 159°	0.000
2	C3-C4-C5-C6 79°; C4-C5-C6-N7 153°; N7-C8-C9-C10 160°	0.002
3	C3-C4-C5-C6 106°; C4-C5-C6-N7 38°; N7-C8-C9-C10 25°	0.056